Relaxed molecules, calculated positions (Å). Atoms in no particular order

O1: at (0.074, 4.276, -0.879)
O2: at (1.969, -1.673, 0.860)
H3: at (2.834, -1.365, 0.581)
H4: at (-2.040, -0.670, -1.211)
Si5: at (-0.684, -1.747, 0.557)
H6: at (-2.144, 0.237, 0.297)
H7: at (-1.717, -2.532, 2.663)
C8: at (0.980, 0.515, 0.800)
H9: at (2.138, 3.796, -0.923)
H10: at (-0.367, 3.255, -2.700)
H11: at (-1.436, -4.020, -0.066)
H12: at (-3.052, -1.264, 0.115)
C13: at (0.252, 1.798, -1.200)
C14: at (0.640, 1.678, 0.212)
O15: at (0.000, 0.852, -1.928)
C16: at (-0.842, -1.931, 2.406)
H17: at (-0.457, -3.306, -1.349)
H18: at (0.040, -2.420, 2.819)
H19: at (0.673, 2.595, 0.783)
H20: at (1.118, -0.821, -0.859)
C21: at (-0.553, -3.413, -0.267)
H22: at (1.281, 0.548, 1.843)
C23: at (0.204, 3.178, -1.783)
H24: at (1.537, 4.853, -2.306)
H25: at (0.322, -3.949, 0.101)
H26: at (-0.952, -0.961, 2.893)
C27: at (0.975, -0.849, 0.223)
C28: at (-2.111, -0.767, -0.129)
C29: at (1.316, 4.109, -1.552)

SMILES: C[Si](C)(C)[C@H](O)/C=C\C(=O)[C@@H]1CO1

C1: at (0.245, 1.043, -0.545)
N2: at (-0.676, 2.427, 2.764)
C3: at (-0.629, -1.503, -1.260)
N4: at (-2.576, -0.697, -4.057)
C5: at (-0.593, 0.887, -1.640)
S6: at (0.589, -0.897, 3.822)
C7: at (0.206, -1.335, -0.166)
C8: at (0.691, 0.219, 2.654)
H9: at (2.194, -0.759, 1.529)
C10: at (-1.028, -0.388, -1.999)
H11: at (-0.909, 1.744, -2.216)
C12: at (1.538, 0.099, 1.410)
C13: at (-1.886, -0.557, -3.137)
C14: at (-0.083, 1.431, 2.736)
H15: at (2.143, 1.001, 1.309)
H16: at (0.580, 2.032, -0.264)
C17: at (0.655, -0.065, 0.195)
H18: at (0.515, -2.197, 0.412)
H19: at (-0.972, -2.486, -1.546)

SMILES: N#CC(=S)Cc1ccc(C#N)cc1

C1: at (0.055, 0.460, 0.406)
C2: at (-1.920, 0.121, -0.591)
H3: at (1.026, -0.944, -0.876)
O4: at (-0.802, 0.986, -0.582)
O5: at (-1.445, -1.087, -0.058)
H6: at (1.721, 0.681, -0.917)
C7: at (1.308, -0.089, -0.266)
H8: at (-2.718, 0.529, 0.028)
C9: at (2.314, -0.479, 0.718)
H10: at (-2.237, -0.073, -1.612)
O11: at (-0.689, -0.545, 1.064)
N12: at (3.101, -0.760, 1.516)
H13: at (0.285, 1.203, 1.168)

SMILES: N#CC[C@H]1OCOO1

B1: at (0.058, -3.714, 0.095)
H2: at (-1.667, -2.919, -0.178)
C3: at (0.750, -2.341, 0.500)
H4: at (1.817, -2.339, 0.281)
C5: at (-0.490, 2.228, -0.344)
H6: at (-0.007, 3.405, 1.931)
O7: at (0.619, 3.025, -0.007)
C8: at (0.061, -1.149, -0.100)
H9: at (-0.913, 0.674, -1.765)
H10: at (0.646, -2.245, 1.585)
C11: at (0.312, 3.932, 1.027)
H12: at (-0.482, 4.622, 0.725)
O13: at (-1.151, -1.025, -0.110)
H14: at (0.321, -5.612, -0.135)
H15: at (1.215, 4.495, 1.240)
O16: at (-1.259, -3.795, -0.210)
O17: at (0.831, -4.832, 0.092)
H18: at (-0.873, 1.701, 0.537)
S19: at (1.150, 0.044, -0.791)
C20: at (-0.058, 1.236, -1.399)
H21: at (-1.299, 2.852, -0.745)
H22: at (0.420, 1.756, -2.227)

SMILES: COCCSC(=O)CB(O)O

C1: at (-0.253, -0.101, 0.550)
H2: at (2.544, 1.594, 1.495)
H3: at (-0.434, 1.803, -4.351)
H4: at (0.137, -1.290, -1.929)
H5: at (-0.363, 1.841, -2.565)
O6: at (-2.730, 0.501, -3.105)
C7: at (1.724, 0.889, 1.551)
H8: at (0.433, -1.492, 3.577)
H9: at (-1.190, -1.620, 1.737)
C10: at (0.543, -0.843, 2.718)
H11: at (-1.872, 0.706, -0.702)
C12: at (-0.837, -0.824, -1.859)
C13: at (0.810, 0.804, 0.512)
H14: at (-1.596, -2.359, -0.467)
H15: at (0.926, 1.452, -0.347)
H16: at (0.782, 0.815, -3.495)
H17: at (-2.901, -1.389, -1.322)
H18: at (2.216, -0.219, 4.583)
H19: at (3.023, 0.989, 3.783)
C20: at (-1.233, -0.160, -0.568)
C21: at (-0.225, 1.226, -3.454)
N22: at (2.556, 0.102, 3.692)
S23: at (-1.412, -0.119, -3.396)
C24: at (-1.877, -1.452, -0.980)
C25: at (-0.369, -0.918, 1.673)
C26: at (1.601, 0.063, 2.671)

SMILES: C[S@](=O)[C@@H]1C[C@H]1c1ccc(N)cc1

H1: at (-0.400, -2.225, 2.340)
C2: at (0.142, 0.275, 1.340)
C3: at (-0.092, 1.880, -0.717)
C4: at (-0.775, 0.349, -2.193)
C5: at (0.592, -2.117, 1.920)
H6: at (1.239, -2.982, 1.937)
Br7: at (-1.332, -0.636, -3.673)
C8: at (-0.498, 1.683, -2.068)
H9: at (0.198, 2.813, -0.263)
C10: at (1.001, -0.953, 1.415)
N11: at (-0.566, -0.265, -0.991)
H12: at (1.997, -0.870, 0.994)
H13: at (-0.639, -1.252, -0.824)
H14: at (0.638, 1.116, 1.825)
H15: at (-0.575, 2.418, -2.849)
C16: at (-0.141, 0.667, -0.074)
H17: at (-0.791, 0.094, 1.880)

SMILES: C=CCc1ccc(Br)[nH]1